# Bonds broken and formed (computed, gas phase, 298.15 K, bond dissociation enthalpies in kcal/mol, machine-learned potential, ±0.5 kcal/mol)

C=C(COC=CO)[N+](=O)[O-] + N → C=C(COC=CN)[N+](=O)[O-] + O
Broken: C-O in C=C(COC=CO)[N+](=O)[O-] 108.2, N-H in N 107.2
Formed: C-N in C=C(COC=CN)[N+](=O)[O-] 102.0, O-H in O 118.6
ΔH = 215.4 - 220.6 = -5.2 kcal/mol

CCCNCC(C)(C)C + F → CCCF + CC(C)(C)CN
Broken: C-N in CCCNCC(C)(C)C 81.5, F-H in F 136.3
Formed: C-F in CCCF 113.3, N-H in CC(C)(C)CN 98.8
ΔH = 217.8 - 212.1 = 5.7 kcal/mol

COCOC(=O)NCC(=O)OC + OO → COO + COC(=O)CNC(=O)OCO
Broken: O-C in COCOC(=O)NCC(=O)OC 88.3, O-O in OO 50.1
Formed: O-O in COO 44.1, C-O in COC(=O)CNC(=O)OCO 101.3
ΔH = 138.4 - 145.4 = -7.0 kcal/mol

CC(=O)Nc1cccc(NCC(C)C)c1 + N → CC(=O)NN + CC(C)CNc1ccccc1
Broken: N-C in CC(=O)Nc1cccc(NCC(C)C)c1 110.5, N-H in N 107.2
Formed: N-N in CC(=O)NN 76.7, C-H in CC(C)CNc1ccccc1 112.2
ΔH = 217.7 - 188.9 = 28.8 kcal/mol

CON1CC1OC(C)=O + N → CON + CC(=O)OC1CN1
Broken: O-N in CON1CC1OC(C)=O 55.9, N-H in N 107.2
Formed: O-N in CON 55.3, N-H in CC(=O)OC1CN1 96.6
ΔH = 163.1 - 151.9 = 11.2 kcal/mol

O=C(O)Cc1ccon1 + N → NCC(=O)O + c1cnoc1
Broken: C-C in O=C(O)Cc1ccon1 104.2, N-H in N 107.2
Formed: C-N in NCC(=O)O 82.4, C-H in c1cnoc1 117.2
ΔH = 211.4 - 199.6 = 11.8 kcal/mol